A relaxed molecule: calculated positions (Å); atoms in no particular order

O1: at (1.703, 1.038, -0.966)
H2: at (1.915, 0.431, -2.942)
O3: at (0.164, -0.587, -1.265)
C4: at (0.897, 0.074, -0.571)
O5: at (-1.534, 0.911, 0.939)
C6: at (-0.242, -1.002, 1.434)
H7: at (-3.551, -0.559, 1.580)
C8: at (-1.561, -0.252, 1.296)
H9: at (0.640, 1.630, -2.645)
C10: at (1.645, 1.318, -2.375)
C11: at (0.970, -0.209, 0.922)
H12: at (2.357, 2.117, -2.539)
N13: at (-2.640, -0.977, 1.616)
O14: at (1.895, 0.072, 1.632)
H15: at (-2.520, -1.920, 1.938)
O16: at (-0.139, -2.086, 1.946)

Bonds of each atom but hydrogen, with their lengths:
O1: C4 1.317, C10 1.438
O3: C4 1.207
C4: O1 1.317, O3 1.207, C11 1.521
O5: C8 1.217
C6: C8 1.524, C11 1.536, O16 1.203
C8: O5 1.217, C6 1.524, N13 1.339
C10: O1 1.438, H2 1.087, H9 1.086, H12 1.083
C11: C4 1.521, C6 1.536, O14 1.199
N13: H7 1.003, C8 1.339, H15 1.004
O14: C11 1.199
O16: C6 1.203

Double bonds: O3=C4, O5=C8, C6=O16, C11=O14

SMILES: COC(=O)C(=O)C(=O)C(N)=O

Atoms in the order of the SMILES: C10, O1, C4, O3, C11, O14, C6, O16, C8, N13, O5